# Computed enthalpies of isomers (isolated molecules, 298.15 K, ±0.013 eV)

## C17H30ClNO3

| isomer | enthalpy above the lowest of these (eV) |
| --- | --- |
| OCC[C@@H]1CC[C@@H](CC[C@@H]2C[C@@H]3[C@H]2[C@H](Cl)CC[C@H]3NO)OC1 | 0.000 |
| OCC[C@@H]1CC[C@@H](CC[C@H]2C[C@H]3[C@@H]2[C@@H](Cl)CC[C@H]3NO)OC1 | 0.159 |
| OCC[C@@H]1CC[C@@H](CC[C@H]2C[C@@H]3[C@@H]2[C@@H](Cl)CC[C@H]3NO)OC1 | 0.326 |
| OCC[C@@H]1CC[C@@H](CC[C@@H]2C[C@@H]3[C@H]2[C@@H](Cl)CC[C@H]3NO)OC1 | 0.127 |

## C11H11NO4

| isomer | enthalpy above the lowest of these (eV) |
| --- | --- |
| Nc1ccc(/C(O)=C/C(=O)CC(=O)O)cc1 | 0.000 |
| Nc1ccc(/C(O)=C\C(=O)CC(=O)O)cc1 | 0.509 |